## Bond lengths and angles of CC(C)CSCO, computed (gas phase, atoms numbered as in the SMILES, hydrogens last)

bond,length (Å)
C1-C2,1.525
C2-C3,1.522
C2-C4,1.526
C4-S5,1.810
S5-C6,1.801
C6-O7,1.408
C1-H8,1.090
C1-H9,1.090
C1-H10,1.092
C2-H11,1.094
C3-H12,1.092
C3-H13,1.089
C3-H14,1.090
C4-H15,1.090
C4-H16,1.092
C6-H17,1.092
C6-H18,1.087
O7-H19,0.961

angle,value (degrees)
C1-C2-C3,110.9
C1-C2-C4,109.3
C3-C2-C4,111.5
C2-C4-S5,115.0
C4-S5-C6,99.3
S5-C6-O7,114.0